Electron affinities of radicals (computed, gas phase, 298.15 K, ±0.03 eV)

radical: anion; electron affinity (eV)
- [CH2]C(=O)c1nc2ccc(SC)cc2[nH]1: [CH2-]C(=O)c1nc2ccc(SC)cc2[nH]1; 2.579
- CSc1ccc2nc(C[O])[nH]c2c1: CSc1ccc2nc(C[O-])[nH]c2c1; 2.882
- CSc1ccc2c(c1)[N]C(C1CC1)=N2: CSc1ccc2nc(C3CC3)[n-]c2c1; 3.029
- CSc1ccc2c(c1)[N]C(C(C)(C)C)=N2: CSc1ccc2nc(C(C)(C)C)[n-]c2c1; 3.048
- CSc1ccc2c(c1)[N]C(CN)=N2: CSc1ccc2nc(CN)[n-]c2c1; 3.170
- CSc1ccc2c(c1)[N]C(CO)=N2: CSc1ccc2nc(CO)[n-]c2c1; 3.363
- CSc1ccc2c(c1)[N]C(C(C)=O)=N2: CSc1ccc2nc(C(C)=O)[n-]c2c1; 3.452
- CSc1ccc2c(c1)[N]C(C=O)=N2: CSc1ccc2nc(C=O)[n-]c2c1; 3.528
- CSc1ccc2c(c1)[N]C(C(=O)O)=N2: CSc1ccc2nc(C(=O)O)[n-]c2c1; 3.795
- CSc1ccc2c(c1)[N]C(C#N)=N2: CSc1ccc2nc(C#N)[n-]c2c1; 4.066
- CSc1ccc2nc(C([O])=O)[nH]c2c1: CSc1ccc2nc(C(=O)[O-])[nH]c2c1; 4.211